Enthalpies of homolysis (calculated, gas phase, 298.15 K, machine-learned potential, ±0.5 kcal/mol):

COc1ncc(S)cn1

{"bond": "C-O", "radicals_formed": "C[O] (methoxy radical) + Sc1cn[c]nc1", "enthalpy_of_homolysis_kcal_per_mol": 108.2}
{"bond": "C-H", "radicals_formed": "COc1n[c]c(S)cn1 + [H] (hydrogen atom)", "enthalpy_of_homolysis_kcal_per_mol": 107.1}
{"bond": "C-H", "radicals_formed": "[CH2]Oc1ncc(S)cn1 + [H] (hydrogen atom)", "enthalpy_of_homolysis_kcal_per_mol": 99.0}
{"bond": "C-S", "radicals_formed": "COc1nc[c]cn1 + [SH] (sulfanyl radical)", "enthalpy_of_homolysis_kcal_per_mol": 89.8}
{"bond": "S-H", "radicals_formed": "COc1ncc([S])cn1 + [H] (hydrogen atom)", "enthalpy_of_homolysis_kcal_per_mol": 78.9}
{"bond": "C-O", "radicals_formed": "[CH3] (methyl radical) + [O]c1ncc(S)cn1", "enthalpy_of_homolysis_kcal_per_mol": 74.6}

CSc1cnc(F)nc1

{"bond": "C-F", "radicals_formed": "CSc1cn[c]nc1 + [F] (fluorine atom)", "enthalpy_of_homolysis_kcal_per_mol": 128.9}
{"bond": "C-H", "radicals_formed": "CSc1[c]nc(F)nc1 + [H] (hydrogen atom)", "enthalpy_of_homolysis_kcal_per_mol": 106.8}
{"bond": "C-H", "radicals_formed": "[CH2]Sc1cnc(F)nc1 + [H] (hydrogen atom)", "enthalpy_of_homolysis_kcal_per_mol": 94.1}
{"bond": "C-S", "radicals_formed": "C[S] + Fc1nc[c]cn1", "enthalpy_of_homolysis_kcal_per_mol": 87.7}
{"bond": "C-S", "radicals_formed": "[CH3] (methyl radical) + Fc1ncc([S])cn1", "enthalpy_of_homolysis_kcal_per_mol": 67.3}

CSc1cnc(O)nc1

{"bond": "C-O", "radicals_formed": "CSc1cn[c]nc1 + [OH] (hydroxyl radical)", "enthalpy_of_homolysis_kcal_per_mol": 118.3}
{"bond": "C-H", "radicals_formed": "CSc1[c]nc(O)nc1 + [H] (hydrogen atom)", "enthalpy_of_homolysis_kcal_per_mol": 106.9}
{"bond": "O-H", "radicals_formed": "CSc1cnc([O])nc1 + [H] (hydrogen atom)", "enthalpy_of_homolysis_kcal_per_mol": 96.2}
{"bond": "C-H", "radicals_formed": "[CH2]Sc1cnc(O)nc1 + [H] (hydrogen atom)", "enthalpy_of_homolysis_kcal_per_mol": 94.6}
{"bond": "C-S", "radicals_formed": "C[S] + Oc1nc[c]cn1", "enthalpy_of_homolysis_kcal_per_mol": 88.4}
{"bond": "C-S", "radicals_formed": "[CH3] (methyl radical) + Oc1ncc([S])cn1", "enthalpy_of_homolysis_kcal_per_mol": 66.3}

CSc1cncnc1

{"bond": "C-H", "radicals_formed": "CSc1cn[c]nc1 + [H] (hydrogen atom)", "enthalpy_of_homolysis_kcal_per_mol": 109.6}
{"bond": "C-H", "radicals_formed": "CSc1[c]ncnc1 + [H] (hydrogen atom)", "enthalpy_of_homolysis_kcal_per_mol": 105.7}
{"bond": "C-H", "radicals_formed": "[CH2]Sc1cncnc1 + [H] (hydrogen atom)", "enthalpy_of_homolysis_kcal_per_mol": 94.6}
{"bond": "C-S", "radicals_formed": "C[S] + [c]1cncnc1", "enthalpy_of_homolysis_kcal_per_mol": 86.9}
{"bond": "C-S", "radicals_formed": "[CH3] (methyl radical) + [S]c1cncnc1", "enthalpy_of_homolysis_kcal_per_mol": 68.1}